# Reaction enthalpies from bond strengths (computed, isolated molecules, 298.15 K, bond dissociation enthalpies in kJ/mol, from a machine-learned potential, ±3 kJ/mol)

CC(=O)Nc1ccc2cc(C=O)oc2c1 + BrBr → CC(=O)Nc1ccc2cc(Br)oc2c1 + O=CBr: ΔH -8.2 kJ/mol
  broken: C-C in CC(=O)Nc1ccc2cc(C=O)oc2c1 442.6, Br-Br in BrBr 192.5
  formed: C-Br in CC(=O)Nc1ccc2cc(Br)oc2c1 360.2, C-Br in O=CBr 283.1